**Calculated isomers (gas phase, 298.15 K, ±1.3 kJ/mol)**

C17H19ClN2O

| isomer | ΔH relative to the lowest isomer listed (kJ/mol) |
| --- | --- |
| Clc1nc(CO[C@H]2C[C@H]3CCC[C@H]3C2)nc2ccccc12 | 1 |
| Clc1nc(CO[C@@H]2C[C@H]3CCC[C@H]3C2)nc2ccccc12 | 0 |
| Clc1nc(COC2C[C@@H]3CCC[C@H]3C2)nc2ccccc12 | 36 |

C9H8N2

| isomer | ΔH relative to the lowest isomer listed (kJ/mol) |
| --- | --- |
| N#C[C@@H]1N[C@H]1c1ccccc1 | 0 |
| N#C[C@@H]1N[C@@H]1c1ccccc1 | 9 |

C7H11NO

| isomer | ΔH relative to the lowest isomer listed (kJ/mol) |
| --- | --- |
| C#C[C@@H]1CO[C@@H](CN)C1 | 174 |
| C[C@@H]1CCC[C@@H](C#N)O1 | 0 |

C5H8OS

| isomer | ΔH relative to the lowest isomer listed (kJ/mol) |
| --- | --- |
| CCC(=O)[C@@H]1CS1 | 0 |
| C1C[C@@H]2S[C@@H]2CO1 | 36 |

C12H14O4S

| isomer | ΔH relative to the lowest isomer listed (kJ/mol) |
| --- | --- |
| CS(=O)(=O)C(=O)/C=C\[C@@H](O)Cc1ccccc1 | 11 |
| CS(=O)(=O)C(=O)/C=C/[C@@H](O)Cc1ccccc1 | 0 |

C5H5F3O

| isomer | ΔH relative to the lowest isomer listed (kJ/mol) |
| --- | --- |
| O=C/C=C/CC(F)(F)F | 0 |
| C#CCOCC(F)(F)F | 169 |
| COCC#CC(F)(F)F | 194 |
| FC(F)(F)[C@@H]1C=COC1 | 13 |

C10H12F2

| isomer | ΔH relative to the lowest isomer listed (kJ/mol) |
| --- | --- |
| C#CC[C@@H]1C=CCC[C@H]1C(F)F | 0 |
| C#CC[C@@H]1C=CCC[C@@H]1C(F)F | 4 |

C14H21N5O3

| isomer | ΔH relative to the lowest isomer listed (kJ/mol) |
| --- | --- |
| O=C([C@@H](O)COc1ccncn1)[C@@H]1CNC[C@@H]2CNCN[C@@H]21 | 30 |
| O=C([C@H](O)COc1ccncn1)[C@@H]1CNC[C@@H]2CNCN[C@@H]21 | 0 |
| O=C([C@@H](O)COc1ccncn1)[C@@H]1CNC[C@H]2CNCN[C@H]21 | 4 |
| O=C([C@H](O)COc1ccncn1)[C@@H]1CNC[C@@H]2CNCN[C@H]21 | 1 |